Computed addition of water to the C≡N bond with O by substituent (gas phase, 298.15 K, ±0.03 eV):

substituent,molecule,product,reaction enthalpy (eV)
carbamoyl,CC(O)(C#N)C(N)=O,CC(O)(C(N)=O)C(N)=O,-1.243
cyano,CC(O)(C#N)C#N,CC(O)(C#N)C(N)=O,-1.195
bromo,CC(O)(Br)C#N,CC(O)(Br)C(N)=O,-1.155
amino,CC(N)(O)C#N,CC(N)(O)C(N)=O,-1.128
acetyl,CC(=O)C(C)(O)C#N,CC(=O)C(C)(O)C(N)=O,-1.108
2-furyl,CC(O)(C#N)c1ccco1,CC(O)(C(N)=O)c1ccco1,-1.075
carboxymethyl,CC(O)(C#N)CC(=O)O,CC(O)(CC(=O)O)C(N)=O,-1.039
dimethylphosphino,CP(C)C(C)(O)C#N,CP(C)C(C)(O)C(N)=O,-1.030
hydroxymethyl,CC(O)(C#N)CO,CC(O)(CO)C(N)=O,-1.003
4-nitrophenyl,CC(O)(C#N)c1ccc([N+](=O)[O-])cc1,CC(O)(C(N)=O)c1ccc([N+](=O)[O-])cc1,-0.999
4-(trifluoromethyl)phenyl,CC(O)(C#N)c1ccc(C(F)(F)F)cc1,CC(O)(C(N)=O)c1ccc(C(F)(F)F)cc1,-0.988
4-fluorophenyl,CC(O)(C#N)c1ccc(F)cc1,CC(O)(C(N)=O)c1ccc(F)cc1,-0.973
phenyl,CC(O)(C#N)c1ccccc1,CC(O)(C(N)=O)c1ccccc1,-0.966
2-hydroxyethyl,CC(O)(C#N)CCO,CC(O)(CCO)C(N)=O,-0.964
4-aminophenyl,CC(O)(C#N)c1ccc(N)cc1,CC(O)(C(N)=O)c1ccc(N)cc1,-0.956
4-methoxyphenyl,COc1ccc(C(C)(O)C#N)cc1,COc1ccc(C(C)(O)C(N)=O)cc1,-0.953
isopropyl,CC(C)C(C)(O)C#N,CC(C)C(C)(O)C(N)=O,-0.925
cyclobutyl,CC(O)(C#N)C1CCC1,CC(O)(C(N)=O)C1CCC1,-0.920
cyclopropyl,CC(O)(C#N)C1CC1,CC(O)(C(N)=O)C1CC1,-0.920
tert-butyl,CC(C)(C)C(C)(O)C#N,CC(C)(C)C(C)(O)C(N)=O,-0.851